**Bond lengths and angles, calculated (isolated molecules, atoms numbered as in the SMILES, hydrogens last)**

CC(C)(c1nnno1)[N+](=O)[O-]

bond: length (Å)
C1-C2: 1.521
C2-C3: 1.519
C2-C4: 1.495
C4:N5: 1.294
N5:N6: 1.380
N6:N7: 1.246
N7:O8: 1.426
C2-N9: 1.528
N9=O10: 1.219
N9-O11: 1.216
O8:C4: 1.323
C1-H12: 1.087
C1-H13: 1.087
C1-H14: 1.087
C3-H15: 1.087
C3-H16: 1.085
C3-H17: 1.089

angle: value (degrees)
C1-C2-C3: 112.6
C1-C2-C4: 111.0
C1-C2-N9: 106.0
C3-C2-C4: 110.9
C3-C2-N9: 109.2
C4-C2-N9: 106.8
C2-C4-N5: 126.9
C2-C4-O8: 119.6
N5-C4-O8: 113.5
C4-N5-N6: 103.7
N5-N6-N7: 112.2
N6-N7-O8: 107.1
N7-O8-C4: 103.6
C2-N9-O10: 117.1

CC(C)(c1nscc1B(O)O)[N+](=O)[O-]

bond: length (Å)
C1-C2: 1.521
C2-C3: 1.525
C2-C4: 1.514
C4:N5: 1.318
N5:S6: 1.641
S6:C7: 1.691
C7:C8: 1.375
C8-B9: 1.557
B9-O10: 1.363
B9-O11: 1.365
C2-N12: 1.528
N12=O13: 1.221
N12-O14: 1.218
C8:C4: 1.435
C1-H15: 1.086
C1-H16: 1.089
C1-H17: 1.086
C3-H18: 1.086
C3-H19: 1.087
C3-H20: 1.089
C7-H21: 1.078
O10-H22: 0.958
O11-H23: 0.957

angle: value (degrees)
C1-C2-C3: 110.9
C1-C2-C4: 111.0
C1-C2-N12: 109.5
C3-C2-C4: 112.0
C3-C2-N12: 104.1
C4-C2-N12: 109.0
C2-C4-N5: 116.5
C2-C4-C8: 127.2
N5-C4-C8: 116.3
C4-N5-S6: 109.8
N5-S6-C7: 95.0
S6-C7-C8: 110.4
C7-C8-B9: 120.8
C7-C8-C4: 108.5